## Bond dissociation enthalpy by substituent (calculated, isolated molecules, 298.15 K, machine-learned potential, ±2 kJ/mol)

| substituent | molecule | product | bond dissociation enthalpy (kJ/mol) |
| --- | --- | --- | --- |
| methyl | CCNC(=O)c1cccc([N+](=O)[O-])c1 | CCNC(=O)c1cc[c]c([N+](=O)[O-])c1 + [H] | 484.4 |
| vinyl | C=CCNC(=O)c1cccc([N+](=O)[O-])c1 | C=CCNC(=O)c1cc[c]c([N+](=O)[O-])c1 + [H] | 484.4 |
| dimethylamino | CN(C)CNC(=O)c1cccc([N+](=O)[O-])c1 | CN(C)CNC(=O)c1cc[c]c([N+](=O)[O-])c1 + [H] | 484.5 |
| carboxy | O=C(O)CNC(=O)c1cccc([N+](=O)[O-])c1 | O=C(O)CNC(=O)c1cc[c]c([N+](=O)[O-])c1 + [H] | 484.5 |
| methylthio | CSCNC(=O)c1cccc([N+](=O)[O-])c1 | CSCNC(=O)c1cc[c]c([N+](=O)[O-])c1 + [H] | 484.6 |
| hydroxy | O=C(NCO)c1cccc([N+](=O)[O-])c1 | O=C(NCO)c1cc[c]c([N+](=O)[O-])c1 + [H] | 484.7 |
| chloro | O=C(NCCl)c1cccc([N+](=O)[O-])c1 | O=C(NCCl)c1cc[c]c([N+](=O)[O-])c1 + [H] | 485.1 |
| bromo | O=C(NCBr)c1cccc([N+](=O)[O-])c1 | O=C(NCBr)c1cc[c]c([N+](=O)[O-])c1 + [H] | 485.1 |